Bonds broken and formed (calculated, isolated molecules, 298.15 K, bond dissociation enthalpies in kJ/mol, ±2 kJ/mol)

C#CCC1=CC1CC#N + F -> C#CCF + N#CCC1C=C1
Broken: C-C in C#CCC1=CC1CC#N 375.6, F-H in F 570.3
Formed: C-F in C#CCF 407.9, C-H in N#CCC1C=C1 457.6
ΔH = 945.9 - 865.5 = 80.4 kJ/mol